# Conformers, calculated (isolated molecules, atoms numbered as in the SMILES, hydrogens last, from a machine-learned potential, ±0.4 kJ/mol)

## C[C@H]1C[C@H]1/C=C/OC(F)(F)F

conformer: shape | relative energy (kJ/mol)
- 1: C3-C4-C5-C6 -26°; C5-C6-O7-C8 159°; C6-O7-C8-F9 -60° | 0.0
- 2: C3-C4-C5-C6 124°; C5-C6-O7-C8 -176°; C6-O7-C8-F9 -60° | 5.4
- 3: C3-C4-C5-C6 149°; C5-C6-O7-C8 0°; C6-O7-C8-F9 61° | 11.7

## C[C@H]1C[C@@H]1/C=C\OC(F)(F)F

- 1: C3-C4-C5-C6 145°; C5-C6-O7-C8 171°; C6-O7-C8-F9 61° | 0.0
- 2: C3-C4-C5-C6 147°; C5-C6-O7-C8 -164°; C6-O7-C8-F9 -60° | 0.0
- 3: C3-C4-C5-C6 -37°; C5-C6-O7-C8 -169°; C6-O7-C8-F9 60° | 7.9
- 4: C3-C4-C5-C6 139°; C5-C6-O7-C8 -28°; C6-O7-C8-F9 -37° | 21.0

## C[C@H]1C[C@H]1/C=C/Oc1ccccc1

- 1: C3-C4-C5-C6 -146°; C5-C6-O7-C8 144°; C6-O7-C8-C9 -22° | 0.0
- 2: C3-C4-C5-C6 -28°; C5-C6-O7-C8 -147°; C6-O7-C8-C9 -157° | 0.4
- 3: C3-C4-C5-C6 -148°; C5-C6-O7-C8 4°; C6-O7-C8-C9 80° | 3.1
- 4: C3-C4-C5-C6 -27°; C5-C6-O7-C8 3°; C6-O7-C8-C9 86° | 3.8
- 5: C3-C4-C5-C6 124°; C5-C6-O7-C8 144°; C6-O7-C8-C9 159° | 4.7

## C[C@H]1C[C@H]1/C=C\Oc1ccccc1

- 1: C3-C4-C5-C6 -148°; C5-C6-O7-C8 -146°; C6-O7-C8-C9 -155° | 0.0
- 2: C3-C4-C5-C6 -147°; C5-C6-O7-C8 -152°; C6-O7-C8-C9 26° | 0.1
- 3: C3-C4-C5-C6 -152°; C5-C6-O7-C8 -145°; C6-O7-C8-C9 -159° | 0.1
- 4: C3-C4-C5-C6 -49°; C5-C6-O7-C8 149°; C6-O7-C8-C9 155° | 5.2
- 5: C3-C4-C5-C6 -162°; C5-C6-O7-C8 -66°; C6-O7-C8-C9 -13° | 5.5